Bonds broken and formed (computed, isolated molecules, 298.15 K, bond dissociation enthalpies in kJ/mol, ±2 kJ/mol)

C#CN1CCC(OC)C1 + hydrogen, [H][H] → C#CN1CCCC1 + methanol, CO: ΔH -56 kJ/mol
  broken: C-O in C#CN1CCC(OC)C1 355, H-H in hydrogen, [H][H] 435
  formed: C-H in C#CN1CCCC1 408, O-H in methanol, CO 438

O=C(CBr)NCC(F)(F)F + chloromethane, CCl → CN(CC(F)(F)F)C(=O)CBr + hydrogen chloride, Cl: ΔH 5 kJ/mol
  broken: N-H in O=C(CBr)NCC(F)(F)F 463, C-Cl in chloromethane, CCl 350
  formed: N-C in CN(CC(F)(F)F)C(=O)CBr 377, H-Cl in hydrogen chloride, Cl 431

CSc1nccc(S)n1 + hydrogen chloride, Cl → Sc1ccnc(Cl)n1 + methanethiol, CS: ΔH 44 kJ/mol
  broken: C-S in CSc1nccc(S)n1 364, Cl-H in hydrogen chloride, Cl 431
  formed: C-Cl in Sc1ccnc(Cl)n1 391, S-H in methanethiol, CS 360

NCCC(=O)CC(F)(F)F + ammonia, N → hydrazine, NN + CCC(=O)CC(F)(F)F: ΔH 112 kJ/mol
  broken: N-C in NCCC(=O)CC(F)(F)F 364, N-H in ammonia, N 449
  formed: N-N in hydrazine, NN 274, C-H in CCC(=O)CC(F)(F)F 427

C#Cc1cccc(C(F)(F)F)n1 + hydrogen chloride, Cl → C#Cc1cc(Cl)cc(C(F)(F)F)n1 + hydrogen, [H][H]: ΔH 68 kJ/mol
  broken: C-H in C#Cc1cccc(C(F)(F)F)n1 473, Cl-H in hydrogen chloride, Cl 431
  formed: C-Cl in C#Cc1cc(Cl)cc(C(F)(F)F)n1 401, H-H in hydrogen, [H][H] 435